**Computed bond strengths (isolated molecules, 298.15 K, ±0.5 kcal/mol)**

CNC(=O)C(F)CS(C)(=O)=O:

{"bond": "C-S", "radicals_formed": "[CH2]C(F)C(=O)NC + C[S](=O)=O", "bond_dissociation_enthalpy_kcal_per_mol": 71.4}
{"bond": "C-S", "radicals_formed": "CNC(=O)C(F)C[S](=O)=O + methyl radical, [CH3]", "bond_dissociation_enthalpy_kcal_per_mol": 72.8}
{"bond": "C-C", "radicals_formed": "CN[C]=O + CS(=O)(=O)C[CH]F", "bond_dissociation_enthalpy_kcal_per_mol": 87.4}
{"bond": "C-C", "radicals_formed": "CNC(=O)[CH]F + [CH2]S(C)(=O)=O", "bond_dissociation_enthalpy_kcal_per_mol": 89.2}
{"bond": "C-H", "radicals_formed": "CNC(=O)[C](F)CS(C)(=O)=O + hydrogen atom, [H]", "bond_dissociation_enthalpy_kcal_per_mol": 91.7}
{"bond": "C-H", "radicals_formed": "[CH2]NC(=O)C(F)CS(C)(=O)=O + hydrogen atom, [H]", "bond_dissociation_enthalpy_kcal_per_mol": 94.8}
{"bond": "C-N", "radicals_formed": "methyl radical, [CH3] + CS(=O)(=O)CC(F)C([NH])=O", "bond_dissociation_enthalpy_kcal_per_mol": 99.1}
{"bond": "C-N", "radicals_formed": "C[NH] + CS(=O)(=O)CC(F)[C]=O", "bond_dissociation_enthalpy_kcal_per_mol": 101.0}
{"bond": "C-H", "radicals_formed": "CNC(=O)C(F)[CH]S(C)(=O)=O + hydrogen atom, [H]", "bond_dissociation_enthalpy_kcal_per_mol": 102.2}
{"bond": "C-H", "radicals_formed": "[CH2]S(=O)(=O)CC(F)C(=O)NC + hydrogen atom, [H]", "bond_dissociation_enthalpy_kcal_per_mol": 104.6}
{"bond": "C-F", "radicals_formed": "CNC(=O)[CH]CS(C)(=O)=O + fluorine atom, [F]", "bond_dissociation_enthalpy_kcal_per_mol": 105.0}
{"bond": "N-H", "radicals_formed": "C[N]C(=O)C(F)CS(C)(=O)=O + hydrogen atom, [H]", "bond_dissociation_enthalpy_kcal_per_mol": 109.3}

O=CN(Cc1ccc(F)cc1)Cc1cccs1:

{"bond": "C-N", "radicals_formed": "O=C[N]Cc1ccc(F)cc1 + [CH2]c1cccs1", "bond_dissociation_enthalpy_kcal_per_mol": 80.5}
{"bond": "C-N", "radicals_formed": "O=C[N]Cc1cccs1 + [CH2]c1ccc(F)cc1", "bond_dissociation_enthalpy_kcal_per_mol": 83.9}
{"bond": "C-H", "radicals_formed": "O=CN([CH]c1cccs1)Cc1ccc(F)cc1 + hydrogen atom, [H]", "bond_dissociation_enthalpy_kcal_per_mol": 84.4}
{"bond": "C-H", "radicals_formed": "O=CN([CH]c1ccc(F)cc1)Cc1cccs1 + hydrogen atom, [H]", "bond_dissociation_enthalpy_kcal_per_mol": 86.9}
{"bond": "C-H", "radicals_formed": "O=[C]N(Cc1ccc(F)cc1)Cc1cccs1 + hydrogen atom, [H]", "bond_dissociation_enthalpy_kcal_per_mol": 94.3}
{"bond": "C-N", "radicals_formed": "formyl radical, [CH]=O + Fc1ccc(C[N]Cc2cccs2)cc1", "bond_dissociation_enthalpy_kcal_per_mol": 97.0}
{"bond": "C-C", "radicals_formed": "[CH2]N(C=O)Cc1cccs1 + Fc1cc[c]cc1", "bond_dissociation_enthalpy_kcal_per_mol": 98.5}
{"bond": "C-C", "radicals_formed": "[CH2]N(C=O)Cc1ccc(F)cc1 + [c]1cccs1", "bond_dissociation_enthalpy_kcal_per_mol": 102.2}
{"bond": "C-H", "radicals_formed": "O=CN(Cc1[c]cc(F)cc1)Cc1cccs1 + hydrogen atom, [H]", "bond_dissociation_enthalpy_kcal_per_mol": 113.1}
{"bond": "C-H", "radicals_formed": "O=CN(Cc1c[c]c(F)cc1)Cc1cccs1 + hydrogen atom, [H]", "bond_dissociation_enthalpy_kcal_per_mol": 115.1}
{"bond": "C-H", "radicals_formed": "O=CN(Cc1ccc(F)cc1)Cc1c[c]cs1 + hydrogen atom, [H]", "bond_dissociation_enthalpy_kcal_per_mol": 115.6}
{"bond": "C-H", "radicals_formed": "O=CN(Cc1ccc(F)cc1)Cc1[c]ccs1 + hydrogen atom, [H]", "bond_dissociation_enthalpy_kcal_per_mol": 115.7}
{"bond": "C-H", "radicals_formed": "O=CN(Cc1ccc(F)cc1)Cc1cc[c]s1 + hydrogen atom, [H]", "bond_dissociation_enthalpy_kcal_per_mol": 117.7}
{"bond": "C-F", "radicals_formed": "O=CN(Cc1cc[c]cc1)Cc1cccs1 + fluorine atom, [F]", "bond_dissociation_enthalpy_kcal_per_mol": 126.6}

N#Cc1ccc(C2CC(=O)OC2=O)cc1:

{"bond": "C-H", "radicals_formed": "N#Cc1ccc([C]2CC(=O)OC2=O)cc1 + hydrogen atom, [H]", "bond_dissociation_enthalpy_kcal_per_mol": 80.2}
{"bond": "C-C", "radicals_formed": "N#Cc1cc[c]cc1 + O=C1[CH]CC(=O)O1", "bond_dissociation_enthalpy_kcal_per_mol": 94.8}
{"bond": "C-H", "radicals_formed": "N#Cc1ccc(C2[CH]C(=O)OC2=O)cc1 + hydrogen atom, [H]", "bond_dissociation_enthalpy_kcal_per_mol": 94.9}
{"bond": "C-H", "radicals_formed": "N#Cc1c[c]c(C2CC(=O)OC2=O)cc1 + hydrogen atom, [H]", "bond_dissociation_enthalpy_kcal_per_mol": 112.6}
{"bond": "C-H", "radicals_formed": "N#Cc1[c]cc(C2CC(=O)OC2=O)cc1 + hydrogen atom, [H]", "bond_dissociation_enthalpy_kcal_per_mol": 114.9}
{"bond": "C-C", "radicals_formed": "[C]#N + O=C1CC(c2cc[c]cc2)C(=O)O1", "bond_dissociation_enthalpy_kcal_per_mol": 133.1}

C=CC(=O)OC:

{"bond": "C-O", "radicals_formed": "C=CC([O])=O + methyl radical, [CH3]", "bond_dissociation_enthalpy_kcal_per_mol": 88.1}
{"bond": "C-H", "radicals_formed": "[CH2]OC(=O)C=C + hydrogen atom, [H]", "bond_dissociation_enthalpy_kcal_per_mol": 99.1}
{"bond": "C-O", "radicals_formed": "C=C[C]=O + methoxy radical, C[O]", "bond_dissociation_enthalpy_kcal_per_mol": 100.0}
{"bond": "C-C", "radicals_formed": "vinyl radical, [CH]=C + CO[C]=O", "bond_dissociation_enthalpy_kcal_per_mol": 105.0}
{"bond": "C-H", "radicals_formed": "C=[C]C(=O)OC + hydrogen atom, [H]", "bond_dissociation_enthalpy_kcal_per_mol": 112.2}
{"bond": "C-H", "radicals_formed": "[CH]=CC(=O)OC + hydrogen atom, [H]", "bond_dissociation_enthalpy_kcal_per_mol": 112.3}

FC(F)(F)c1ccc(-c2cncs2)cc1:

{"bond": "C-C", "radicals_formed": "F[C](F)F + [c]1ccc(-c2cncs2)cc1", "bond_dissociation_enthalpy_kcal_per_mol": 110.6}
{"bond": "C-H", "radicals_formed": "FC(F)(F)c1ccc(-c2cn[c]s2)cc1 + hydrogen atom, [H]", "bond_dissociation_enthalpy_kcal_per_mol": 111.4}
{"bond": "C-H", "radicals_formed": "FC(F)(F)c1c[c]c(-c2cncs2)cc1 + hydrogen atom, [H]", "bond_dissociation_enthalpy_kcal_per_mol": 113.3}
{"bond": "C-H", "radicals_formed": "FC(F)(F)c1ccc(-c2[c]ncs2)cc1 + hydrogen atom, [H]", "bond_dissociation_enthalpy_kcal_per_mol": 113.8}
{"bond": "C-H", "radicals_formed": "FC(F)(F)c1[c]cc(-c2cncs2)cc1 + hydrogen atom, [H]", "bond_dissociation_enthalpy_kcal_per_mol": 114.3}
{"bond": "C-F", "radicals_formed": "fluorine atom, [F] + F[C](F)c1ccc(-c2cncs2)cc1", "bond_dissociation_enthalpy_kcal_per_mol": 117.6}
{"bond": "C-C", "radicals_formed": "FC(F)(F)c1cc[c]cc1 + [c]1cncs1", "bond_dissociation_enthalpy_kcal_per_mol": 124.0}

CS(=O)(=O)CC(CN)C1CCC1:

{"bond": "C-S", "radicals_formed": "methyl radical, [CH3] + NCC(C[S](=O)=O)C1CCC1", "bond_dissociation_enthalpy_kcal_per_mol": 70.8}
{"bond": "C-S", "radicals_formed": "C[S](=O)=O + [CH2]C(CN)C1CCC1", "bond_dissociation_enthalpy_kcal_per_mol": 73.8}
{"bond": "C-C", "radicals_formed": "CS(=O)(=O)C[CH]C1CCC1 + [CH2]N", "bond_dissociation_enthalpy_kcal_per_mol": 79.7}
{"bond": "C-N", "radicals_formed": "[CH2]C(CS(C)(=O)=O)C1CCC1 + amino radical, [NH2]", "bond_dissociation_enthalpy_kcal_per_mol": 87.3}
{"bond": "C-C", "radicals_formed": "CS(=O)(=O)C[CH]CN + [CH]1CCC1", "bond_dissociation_enthalpy_kcal_per_mol": 88.2}
{"bond": "C-H", "radicals_formed": "CS(=O)(=O)CC([CH]N)C1CCC1 + hydrogen atom, [H]", "bond_dissociation_enthalpy_kcal_per_mol": 91.5}
{"bond": "C-C", "radicals_formed": "[CH2]S(C)(=O)=O + NC[CH]C1CCC1", "bond_dissociation_enthalpy_kcal_per_mol": 93.0}
{"bond": "C-H", "radicals_formed": "CS(=O)(=O)C[C](CN)C1CCC1 + hydrogen atom, [H]", "bond_dissociation_enthalpy_kcal_per_mol": 96.0}
{"bond": "C-H", "radicals_formed": "CS(=O)(=O)[CH]C(CN)C1CCC1 + hydrogen atom, [H]", "bond_dissociation_enthalpy_kcal_per_mol": 99.0}
{"bond": "N-H", "radicals_formed": "CS(=O)(=O)CC(C[NH])C1CCC1 + hydrogen atom, [H]", "bond_dissociation_enthalpy_kcal_per_mol": 99.3}
{"bond": "C-H", "radicals_formed": "CS(=O)(=O)CC(CN)[C]1CCC1 + hydrogen atom, [H]", "bond_dissociation_enthalpy_kcal_per_mol": 99.7}
{"bond": "C-H", "radicals_formed": "CS(=O)(=O)CC(CN)C1C[CH]C1 + hydrogen atom, [H]", "bond_dissociation_enthalpy_kcal_per_mol": 100.2}
{"bond": "C-H", "radicals_formed": "CS(=O)(=O)CC(CN)C1[CH]CC1 + hydrogen atom, [H]", "bond_dissociation_enthalpy_kcal_per_mol": 100.3}
{"bond": "C-H", "radicals_formed": "[CH2]S(=O)(=O)CC(CN)C1CCC1 + hydrogen atom, [H]", "bond_dissociation_enthalpy_kcal_per_mol": 104.0}

COc1cc(C(F)(F)F)[nH]n1:

{"bond": "C-O", "radicals_formed": "methyl radical, [CH3] + [O]c1cc(C(F)(F)F)[nH]n1", "bond_dissociation_enthalpy_kcal_per_mol": 67.7}
{"bond": "C-H", "radicals_formed": "[CH2]Oc1cc(C(F)(F)F)[nH]n1 + hydrogen atom, [H]", "bond_dissociation_enthalpy_kcal_per_mol": 99.0}
{"bond": "N-H", "radicals_formed": "COC1=N[N]C(C(F)(F)F)=C1 + hydrogen atom, [H]", "bond_dissociation_enthalpy_kcal_per_mol": 99.2}
{"bond": "C-O", "radicals_formed": "methoxy radical, C[O] + FC(F)(F)c1c[c]n[nH]1", "bond_dissociation_enthalpy_kcal_per_mol": 108.6}
{"bond": "C-C", "radicals_formed": "COc1c[c][nH]n1 + F[C](F)F", "bond_dissociation_enthalpy_kcal_per_mol": 114.4}
{"bond": "C-F", "radicals_formed": "COc1cc([C](F)F)[nH]n1 + fluorine atom, [F]", "bond_dissociation_enthalpy_kcal_per_mol": 119.6}
{"bond": "C-H", "radicals_formed": "COc1[c]c(C(F)(F)F)[nH]n1 + hydrogen atom, [H]", "bond_dissociation_enthalpy_kcal_per_mol": 122.8}

N#CCNS(=O)(=O)CC1CC1:

{"bond": "C-S", "radicals_formed": "N#CCN[S](=O)=O + [CH2]C1CC1", "bond_dissociation_enthalpy_kcal_per_mol": 75.0}
{"bond": "N-S", "radicals_formed": "N#CC[NH] + O=[S](=O)CC1CC1", "bond_dissociation_enthalpy_kcal_per_mol": 75.2}
{"bond": "C-N", "radicals_formed": "[CH2]C#N + [NH]S(=O)(=O)CC1CC1", "bond_dissociation_enthalpy_kcal_per_mol": 78.7}
{"bond": "C-H", "radicals_formed": "N#C[CH]NS(=O)(=O)CC1CC1 + hydrogen atom, [H]", "bond_dissociation_enthalpy_kcal_per_mol": 87.0}
{"bond": "C-H", "radicals_formed": "N#CCNS(=O)(=O)[CH]C1CC1 + hydrogen atom, [H]", "bond_dissociation_enthalpy_kcal_per_mol": 96.9}
{"bond": "C-C", "radicals_formed": "[CH2]S(=O)(=O)NCC#N + [CH]1CC1", "bond_dissociation_enthalpy_kcal_per_mol": 102.8}
{"bond": "N-H", "radicals_formed": "N#CC[N]S(=O)(=O)CC1CC1 + hydrogen atom, [H]", "bond_dissociation_enthalpy_kcal_per_mol": 103.0}
{"bond": "C-H", "radicals_formed": "N#CCNS(=O)(=O)C[C]1CC1 + hydrogen atom, [H]", "bond_dissociation_enthalpy_kcal_per_mol": 108.0}
{"bond": "C-H", "radicals_formed": "N#CCNS(=O)(=O)CC1[CH]C1 + hydrogen atom, [H]", "bond_dissociation_enthalpy_kcal_per_mol": 109.6}
{"bond": "C-C", "radicals_formed": "[C]#N + [CH2]NS(=O)(=O)CC1CC1", "bond_dissociation_enthalpy_kcal_per_mol": 113.4}